# Effects of one substituent, calculated (isolated molecules, 298.15 K, machine-learned potential, ±2 kJ/mol)

## Bond dissociation enthalpy

{"substituent": "dimethylamino", "molecule": "CN(C)c1ccc2nc(CO)[nH]c2c1", "product": "CN(C)c1[c]cc2nc(CO)[nH]c2c1 + [H]", "bond_dissociation_enthalpy_kj_per_mol": 467}
{"substituent": "acetyl", "molecule": "CC(=O)c1ccc2nc(CO)[nH]c2c1", "product": "CC(=O)c1[c]cc2nc(CO)[nH]c2c1 + [H]", "bond_dissociation_enthalpy_kj_per_mol": 469}
{"substituent": "isopropyl", "molecule": "CC(C)c1ccc2nc(CO)[nH]c2c1", "product": "CC(C)c1[c]cc2nc(CO)[nH]c2c1 + [H]", "bond_dissociation_enthalpy_kj_per_mol": 470}
{"substituent": "methylthio", "molecule": "CSc1ccc2nc(CO)[nH]c2c1", "product": "CSc1[c]cc2nc(CO)[nH]c2c1 + [H]", "bond_dissociation_enthalpy_kj_per_mol": 471}
{"substituent": "phenyl", "molecule": "OCc1nc2ccc(-c3ccccc3)cc2[nH]1", "product": "OCc1nc2c[c]c(-c3ccccc3)cc2[nH]1 + [H]", "bond_dissociation_enthalpy_kj_per_mol": 472}
{"substituent": "ethyl", "molecule": "CCc1ccc2nc(CO)[nH]c2c1", "product": "CCc1[c]cc2nc(CO)[nH]c2c1 + [H]", "bond_dissociation_enthalpy_kj_per_mol": 472}
{"substituent": "mercapto", "molecule": "OCc1nc2ccc(S)cc2[nH]1", "product": "OCc1nc2c[c]c(S)cc2[nH]1 + [H]", "bond_dissociation_enthalpy_kj_per_mol": 474}
{"substituent": "hydroxy", "molecule": "OCc1nc2ccc(O)cc2[nH]1", "product": "OCc1nc2c[c]c(O)cc2[nH]1 + [H]", "bond_dissociation_enthalpy_kj_per_mol": 475}
{"substituent": "formyl", "molecule": "O=Cc1ccc2nc(CO)[nH]c2c1", "product": "O=Cc1[c]cc2nc(CO)[nH]c2c1 + [H]", "bond_dissociation_enthalpy_kj_per_mol": 476}
{"substituent": "trifluoromethyl", "molecule": "OCc1nc2ccc(C(F)(F)F)cc2[nH]1", "product": "OCc1nc2c[c]c(C(F)(F)F)cc2[nH]1 + [H]", "bond_dissociation_enthalpy_kj_per_mol": 478}
{"substituent": "methylsulfonyl", "molecule": "CS(=O)(=O)c1ccc2nc(CO)[nH]c2c1", "product": "CS(=O)(=O)c1[c]cc2nc(CO)[nH]c2c1 + [H]", "bond_dissociation_enthalpy_kj_per_mol": 479}
{"substituent": "acetoxy", "molecule": "CC(=O)Oc1ccc2nc(CO)[nH]c2c1", "product": "CC(=O)Oc1[c]cc2nc(CO)[nH]c2c1 + [H]", "bond_dissociation_enthalpy_kj_per_mol": 481}

{"substituent": "methylthio", "molecule": "CSCC(=O)OO", "product": "CSCC([O])=O + [OH]", "bond_dissociation_enthalpy_kj_per_mol": 179}
{"substituent": "2-furyl", "molecule": "O=C(Cc1ccco1)OO", "product": "[O]C(=O)Cc1ccco1 + [OH]", "bond_dissociation_enthalpy_kj_per_mol": 190}
{"substituent": "trimethylsilyl", "molecule": "C[Si](C)(C)CC(=O)OO", "product": "C[Si](C)(C)CC([O])=O + [OH]", "bond_dissociation_enthalpy_kj_per_mol": 191}
{"substituent": "silyl", "molecule": "O=C(C[SiH3])OO", "product": "[O]C(=O)C[SiH3] + [OH]", "bond_dissociation_enthalpy_kj_per_mol": 191}
{"substituent": "4-methylphenyl", "molecule": "Cc1ccc(CC(=O)OO)cc1", "product": "Cc1ccc(CC([O])=O)cc1 + [OH]", "bond_dissociation_enthalpy_kj_per_mol": 191}
{"substituent": "4-fluorophenyl", "molecule": "O=C(Cc1ccc(F)cc1)OO", "product": "[O]C(=O)Cc1ccc(F)cc1 + [OH]", "bond_dissociation_enthalpy_kj_per_mol": 192}
{"substituent": "trifluoromethoxy", "molecule": "O=C(COC(F)(F)F)OO", "product": "[O]C(=O)COC(F)(F)F + [OH]", "bond_dissociation_enthalpy_kj_per_mol": 192}
{"substituent": "4-(trifluoromethyl)phenyl", "molecule": "O=C(Cc1ccc(C(F)(F)F)cc1)OO", "product": "[O]C(=O)Cc1ccc(C(F)(F)F)cc1 + [OH]", "bond_dissociation_enthalpy_kj_per_mol": 193}
{"substituent": "acetamido", "molecule": "CC(=O)NCC(=O)OO", "product": "CC(=O)NCC([O])=O + [OH]", "bond_dissociation_enthalpy_kj_per_mol": 193}
{"substituent": "oxiranyl", "molecule": "O=C(CC1CO1)OO", "product": "[O]C(=O)CC1CO1 + [OH]", "bond_dissociation_enthalpy_kj_per_mol": 194}
{"substituent": "carboxy", "molecule": "O=C(O)CC(=O)OO", "product": "[O]C(=O)CC(=O)O + [OH]", "bond_dissociation_enthalpy_kj_per_mol": 194}
{"substituent": "carboxymethyl", "molecule": "O=C(O)CCC(=O)OO", "product": "[O]C(=O)CCC(=O)O + [OH]", "bond_dissociation_enthalpy_kj_per_mol": 195}

## Proton affinity

{"substituent": "chloro", "molecule": "O=[N+]([O-])Nc1ncccc1Cl", "product": "O=[N+]([O-])Nc1[nH+]cccc1Cl", "proton_affinity_kj_per_mol": 899}
{"substituent": "H", "molecule": "O=[N+]([O-])Nc1ccccn1", "product": "O=[N+]([O-])Nc1cccc[nH+]1", "proton_affinity_kj_per_mol": 901}
{"substituent": "formyl", "molecule": "O=Cc1cccnc1N[N+](=O)[O-]", "product": "O=Cc1ccc[nH+]c1N[N+](=O)[O-]", "proton_affinity_kj_per_mol": 910}
{"substituent": "acetamido", "molecule": "CC(=O)Nc1cccnc1N[N+](=O)[O-]", "product": "CC(=O)Nc1ccc[nH+]c1N[N+](=O)[O-]", "proton_affinity_kj_per_mol": 921}
{"substituent": "isopropyl", "molecule": "CC(C)c1cccnc1N[N+](=O)[O-]", "product": "CC(C)c1ccc[nH+]c1N[N+](=O)[O-]", "proton_affinity_kj_per_mol": 921}
{"substituent": "acetyl", "molecule": "CC(=O)c1cccnc1N[N+](=O)[O-]", "product": "CC(=O)c1ccc[nH+]c1N[N+](=O)[O-]", "proton_affinity_kj_per_mol": 929}
{"substituent": "aminomethyl", "molecule": "NCc1cccnc1N[N+](=O)[O-]", "product": "NCc1ccc[nH+]c1N[N+](=O)[O-]", "proton_affinity_kj_per_mol": 950}